## Electron affinities of radicals, computed (isolated molecules, 298.15 K, ±0.5 kcal/mol)

radical: anion; electron affinity (kcal/mol)
CCC[C](C)C(=O)OC: CCC[C-](C)C(=O)OC; 32.2